Conformers of O=C(OC(F)(F)F)c1ncoc1O/C(=N/O)c1cncs1, computed (gas phase, atoms numbered as in the SMILES, hydrogens last, ±0.004 eV)

| conformer | shape | relative energy (eV) |
| --- | --- | --- |
| 1 | O1-C2-O3-C4 0°; C2-O3-C4-F5 -62°; O1-C2-C8-N9 -178°; O11-C12-O13-C14 117°; C12-O13-C14-N15 -23° | 0.000 |
| 2 | O1-C2-O3-C4 1°; C2-O3-C4-F5 -61°; O1-C2-C8-N9 -180°; O11-C12-O13-C14 -117°; C12-O13-C14-N15 26° | 0.021 |
| 3 | O1-C2-O3-C4 0°; C2-O3-C4-F5 180°; O1-C2-C8-N9 -178°; O11-C12-O13-C14 112°; C12-O13-C14-N15 -24° | 0.021 |
| 4 | O1-C2-O3-C4 -2°; C2-O3-C4-F5 62°; O1-C2-C8-N9 0°; O11-C12-O13-C14 107°; C12-O13-C14-N15 -19° | 0.023 |